# Enthalpies of isomers, computed (gas phase, 298.15 K, ±1 kJ/mol)

## C11H10O2

isomer	enthalpy above the lowest of these (kJ/mol)
O=CC/C=C\c1cccc(C=O)c1	5.8
O=CC/C=C/c1cccc(C=O)c1	0.0

## C6H15NOSi

isomer	enthalpy above the lowest of these (kJ/mol)
CC/C(=N/O)[Si](C)(C)C	3.3
CC/C(=N\O)[Si](C)(C)C	0.0

## C12H18N2OSi

isomer	enthalpy above the lowest of these (kJ/mol)
C=CC[Si@@](C)(C/C=C\C=N/O)c1cc[nH]c1	4.9
C=CC[Si@@](C)(C/C=C\C=N\O)c1cc[nH]c1	3.5
C=CC[Si@@](C)(C/C=C/C=N/O)c1cc[nH]c1	0.3
C=CC[Si@@](C)(C/C=C/C=N\O)c1cc[nH]c1	0.0

## C9H14BNO6S3

isomer	enthalpy above the lowest of these (kJ/mol)
O=S(=O)(CB(O)O)[C@@H]1CCC[C@@H]1S(=O)(=O)c1cnsc1	30.9
O=S(=O)(CB(O)O)[C@@H]1CCC[C@H]1S(=O)(=O)c1cnsc1	0.0